Bonds broken and formed (calculated, gas phase, 298.15 K, bond dissociation enthalpies in kJ/mol, machine-learned potential, ±2 kJ/mol)

NC(=O)NC1CCC1 + chlorine, ClCl → hydrogen chloride, Cl + NC(=O)NC1CC(Cl)C1
Broken: H-C in NC(=O)NC1CCC1 420.2, Cl-Cl in chlorine, ClCl 242.0
Formed: H-Cl in hydrogen chloride, Cl 431.1, C-Cl in NC(=O)NC1CC(Cl)C1 365.5
ΔH = 662.2 - 796.6 = -134.4 kJ/mol